# Conformers (computed, gas phase, atoms numbered as in the SMILES, hydrogens last, machine-learned potential, ±0.4 kJ/mol)

## C/N=C(\Cc1ccc(F)cc1)N(C)C

| conformer | shape | energy above the lowest (kJ/mol) |
| --- | --- | --- |
| 1 | N2-C3-C4-C5 93°; C3-C4-C5-C6 155°; N2-C3-N12-C13 -147° | 0.00 |
| 2 | N2-C3-C4-C5 110°; C3-C4-C5-C6 -30°; N2-C3-N12-C13 156° | 2.60 |
| 3 | N2-C3-C4-C5 -90°; C3-C4-C5-C6 145°; N2-C3-N12-C13 -8° | 6.03 |

## C/N=C(\Cc1ccc(F)cc1)OC(C)=O

| conformer | shape | energy above the lowest (kJ/mol) |
| --- | --- | --- |
| 1 | N2-C3-C4-C5 153°; C3-C4-C5-C6 -71°; N2-C3-O12-C13 118°; C3-O12-C13-C14 172° | 0.00 |
| 2 | N2-C3-C4-C5 155°; C3-C4-C5-C6 -68°; N2-C3-O12-C13 118°; C3-O12-C13-C14 172° | 0.04 |
| 3 | N2-C3-C4-C5 107°; C3-C4-C5-C6 147°; N2-C3-O12-C13 108°; C3-O12-C13-C14 179° | 3.52 |
| 4 | N2-C3-C4-C5 69°; C3-C4-C5-C6 41°; N2-C3-O12-C13 115°; C3-O12-C13-C14 180° | 3.61 |

## C/N=C(/Cc1ccc(F)cc1)SC

| conformer | shape | energy above the lowest (kJ/mol) |
| --- | --- | --- |
| 1 | N2-C3-C4-C5 104°; C3-C4-C5-C6 142°; N2-C3-S12-C13 177° | 0.00 |
| 2 | N2-C3-C4-C5 -103°; C3-C4-C5-C6 76°; N2-C3-S12-C13 64° | 10.85 |

## C/N=C(\Cc1ccc(F)cc1)SC

| conformer | shape | energy above the lowest (kJ/mol) |
| --- | --- | --- |
| 1 | N2-C3-C4-C5 -65°; C3-C4-C5-C6 -44°; N2-C3-S12-C13 -1° | 0.00 |
| 2 | N2-C3-C4-C5 -70°; C3-C4-C5-C6 125°; N2-C3-S12-C13 1° | 0.09 |
| 3 | N2-C3-C4-C5 -100°; C3-C4-C5-C6 51°; N2-C3-S12-C13 2° | 4.23 |

## C/N=C(/Cc1ccc(N)cc1)C(=O)O

| conformer | shape | energy above the lowest (kJ/mol) |
| --- | --- | --- |
| 1 | N2-C3-C4-C5 117°; C3-C4-C5-C6 112°; C7-C8-N9-H22 -156°; N2-C3-C12-O13 -41°; C3-C12-O14-H26 178° | 0.00 |
| 2 | N2-C3-C4-C5 117°; C3-C4-C5-C6 113°; C7-C8-N9-H22 27°; N2-C3-C12-O13 -40°; C3-C12-O14-H26 178° | 0.20 |
| 3 | N2-C3-C4-C5 120°; C3-C4-C5-C6 -63°; C7-C8-N9-H22 -156°; N2-C3-C12-O13 -43°; C3-C12-O14-H26 179° | 0.23 |

## C/N=C(\Cc1ccc(N)cc1)C(=O)O

| conformer | shape | energy above the lowest (kJ/mol) |
| --- | --- | --- |
| 1 | N2-C3-C4-C5 81°; C3-C4-C5-C6 71°; C7-C8-N9-H22 156°; N2-C3-C12-O13 -178°; C3-C12-O14-H26 -1°; hydrogen bond O14-H···N2 1.94 Å | 0.00 |
| 2 | N2-C3-C4-C5 84°; C3-C4-C5-C6 76°; C7-C8-N9-H22 -27°; N2-C3-C12-O13 -180°; C3-C12-O14-H26 0°; hydrogen bond O14-H···N2 1.94 Å | 0.07 |
| 3 | N2-C3-C4-C5 86°; C3-C4-C5-C6 78°; C7-C8-N9-H22 -26°; N2-C3-C12-O13 180°; C3-C12-O14-H26 0°; hydrogen bond O14-H···N2 1.93 Å | 0.11 |
| 4 | N2-C3-C4-C5 82°; C3-C4-C5-C6 72°; C7-C8-N9-H22 -27°; N2-C3-C12-O13 -179°; C3-C12-O14-H26 0°; hydrogen bond O14-H···N2 1.94 Å | 0.15 |
| 5 | N2-C3-C4-C5 108°; C3-C4-C5-C6 113°; C7-C8-N9-H22 -155°; N2-C3-C12-O13 173°; C3-C12-O14-H26 2°; hydrogen bond O14-H···N2 1.96 Å | 5.75 |